**Electron affinities of radicals, calculated (isolated molecules, 298.15 K, machine-learned potential, ±0.02 eV)**

| radical | anion | electron affinity (eV) |
| --- | --- | --- |
| CC(C)c1cccc2cc([S])[nH]c12 | CC(C)c1cccc2cc([S-])[nH]c12 | 2.347 |
| CC(C)c1cccc2c1[N]C(S)=C2 | CC(C)c1cccc2cc(S)[n-]c12 | 2.620 |